# Calculated conformers (gas phase, atoms numbered as in the SMILES, hydrogens last, machine-learned potential, ±0.4 kJ/mol)

## O/N=C/O[C@@H](c1cc[nH]c1)n1cncn1

conformer,shape,relative energy (kJ/mol)
1,H16-O1-N2-C3 -176°; N2-C3-O4-C5 -2°; C3-O4-C5-C6 159°; O4-C5-C6-C7 -92°; O4-C5-N11-C12 111°,0.00
2,H16-O1-N2-C3 179°; N2-C3-O4-C5 0°; C3-O4-C5-C6 82°; O4-C5-C6-C7 39°; O4-C5-N11-C12 -100°,1.03
3,H16-O1-N2-C3 179°; N2-C3-O4-C5 179°; C3-O4-C5-C6 167°; O4-C5-C6-C7 177°; O4-C5-N11-C12 -84°,4.86
4,H16-O1-N2-C3 -176°; N2-C3-O4-C5 -1°; C3-O4-C5-C6 162°; O4-C5-C6-C7 53°; O4-C5-N11-C12 -36°,5.36
5,H16-O1-N2-C3 -175°; N2-C3-O4-C5 1°; C3-O4-C5-C6 161°; O4-C5-C6-C7 64°; O4-C5-N11-C12 -31°,5.48

## O/N=C\O[C@@H](c1cc[nH]c1)n1cncn1

conformer,shape,relative energy (kJ/mol)
1,H16-O1-N2-C3 -180°; N2-C3-O4-C5 -177°; C3-O4-C5-C6 166°; O4-C5-C6-C7 179°; O4-C5-N11-C12 -85°,0.00
2,H16-O1-N2-C3 180°; N2-C3-O4-C5 179°; C3-O4-C5-C6 167°; O4-C5-C6-C7 27°; O4-C5-N11-C12 -88°,6.02
3,H16-O1-N2-C3 178°; N2-C3-O4-C5 172°; C3-O4-C5-C6 -61°; O4-C5-C6-C7 161°; O4-C5-N11-C12 95°,10.57
4,H16-O1-N2-C3 179°; N2-C3-O4-C5 -150°; C3-O4-C5-C6 -42°; O4-C5-C6-C7 90°; O4-C5-N11-C12 5°,17.59

## N[C@@H](CC(=O)Nc1ccncc1OC(F)F)NCO

conformer,shape,relative energy (kJ/mol)
1,H20-N1-C2-C3 -42°; N1-C2-C3-C4 53°; C2-C3-C4-O5 -90°; C3-C4-N6-C7 -173°; C4-N6-C7-C8 -31°; hydrogen bond N6-H···O19 2.00 Å,0.00
2,H20-N1-C2-C3 68°; N1-C2-C3-C4 71°; C2-C3-C4-O5 141°; C3-C4-N6-C7 -179°; C4-N6-C7-C8 1°; hydrogen bond N6-H···N1 1.96 Å,12.84
3,H20-N1-C2-C3 -177°; N1-C2-C3-C4 -163°; C2-C3-C4-O5 83°; C3-C4-N6-C7 175°; C4-N6-C7-C8 19°; hydrogen bond N6-H···O19 2.03 Å,13.23
4,H20-N1-C2-C3 166°; N1-C2-C3-C4 -170°; C2-C3-C4-O5 -26°; C3-C4-N6-C7 178°; C4-N6-C7-C8 -1°; hydrogen bond N17-H···O5 2.12 Å,18.81
5,H20-N1-C2-C3 -52°; N1-C2-C3-C4 -164°; C2-C3-C4-O5 144°; C3-C4-N6-C7 -180°; C4-N6-C7-C8 1°; hydrogen bond N6-H···N17 1.93 Å,21.10

## CO[C@@](O)(CN(C)C)C(F)(F)F

conformer,shape,relative energy (kJ/mol)
1,C1-O2-C3-O4 47°; O2-C3-O4-H16 93°; O2-C3-C5-N6 -86°; C3-C5-N6-C7 -148°; O2-C3-C9-F10 -175°; hydrogen bond O4-H···N6 1.95 Å,0.00
2,C1-O2-C3-O4 51°; O2-C3-O4-H16 103°; O2-C3-C5-N6 -121°; C3-C5-N6-C7 140°; O2-C3-C9-F10 -170°; hydrogen bond O4-H···N6 1.87 Å,8.30
3,C1-O2-C3-O4 -48°; O2-C3-O4-H16 119°; O2-C3-C5-N6 -130°; C3-C5-N6-C7 -96°; O2-C3-C9-F10 -58°; hydrogen bond O4-H···N6 1.86 Å,12.18
4,C1-O2-C3-O4 171°; O2-C3-O4-H16 97°; O2-C3-C5-N6 -80°; C3-C5-N6-C7 84°; O2-C3-C9-F10 -75°; hydrogen bond O4-H···N6 1.96 Å,18.20

## COC[C@@H]1CC[C@H]1CF

conformer,shape,relative energy (kJ/mol)
1,C1-O2-C3-C4 178°; O2-C3-C4-C5 169°; C6-C7-C8-F9 51°,0.00
2,C1-O2-C3-C4 71°; O2-C3-C4-C5 164°; C6-C7-C8-F9 55°,2.79
3,C1-O2-C3-C4 -179°; O2-C3-C4-C5 -68°; C6-C7-C8-F9 173°,2.85
4,C1-O2-C3-C4 -179°; O2-C3-C4-C5 54°; C6-C7-C8-F9 -71°,3.48
5,C1-O2-C3-C4 -178°; O2-C3-C4-C5 52°; C6-C7-C8-F9 50°,4.49

## CP(C)C1=CCC[C@@H]1[SiH3]

conformer,shape,relative energy (kJ/mol)
1,C1-P2-C4-C5 -120°,0.00
2,C1-P2-C4-C5 -16°,1.69
3,C1-P2-C4-C5 -160°,5.80
4,C1-P2-C4-C5 44°,10.22